Bond lengths and angles of CS(=O)(=O)c1cncc(CO)c1C#N (calculated, gas phase, atoms numbered as in the SMILES, hydrogens last):

{"bond": "C1-S2", "length_angstrom": 1.764}
{"bond": "S2=O3", "length_angstrom": 1.431}
{"bond": "S2=O4", "length_angstrom": 1.429}
{"bond": "S2-C5", "length_angstrom": 1.775}
{"bond": "C5:C6", "length_angstrom": 1.389}
{"bond": "C6:N7", "length_angstrom": 1.335}
{"bond": "N7:C8", "length_angstrom": 1.333}
{"bond": "C8:C9", "length_angstrom": 1.396}
{"bond": "C9-C10", "length_angstrom": 1.502}
{"bond": "C10-O11", "length_angstrom": 1.412}
{"bond": "C9:C12", "length_angstrom": 1.395}
{"bond": "C12-C13", "length_angstrom": 1.436}
{"bond": "C13#N14", "length_angstrom": 1.158}
{"bond": "C12:C5", "length_angstrom": 1.398}

{"angle": "C1-S2-O3", "value_degrees": 108.2}
{"angle": "C1-S2-O4", "value_degrees": 108.4}
{"angle": "C1-S2-C5", "value_degrees": 103.9}
{"angle": "O3-S2-O4", "value_degrees": 120.9}
{"angle": "O3-S2-C5", "value_degrees": 106.7}
{"angle": "O4-S2-C5", "value_degrees": 107.5}
{"angle": "S2-C5-C6", "value_degrees": 118.8}
{"angle": "S2-C5-C12", "value_degrees": 122.4}
{"angle": "C6-C5-C12", "value_degrees": 118.7}
{"angle": "C5-C6-N7", "value_degrees": 123.0}
{"angle": "C6-N7-C8", "value_degrees": 117.8}
{"angle": "N7-C8-C9", "value_degrees": 124.1}
{"angle": "C8-C9-C10", "value_degrees": 122.1}
{"angle": "C8-C9-C12", "value_degrees": 117.5}